Isomers, calculated (gas phase, 298.15 K, ±1.4 kJ/mol):

C14H14N4O2:

isomer	enthalpy above the lowest of these (kJ/mol)
CC(=O)[C@H]1N[C@@H]1NC(=O)Nc1cccc2ncccc12	0.0
CC(=O)[C@H]1N[C@H]1NC(=O)Nc1cccc2ncccc12	1.9

C4H6N2O2:

isomer	enthalpy above the lowest of these (kJ/mol)
N#CC[C@H](N)C(=O)O	0.0
N#C[C@H](N)CC(=O)O	3.5
N#C[C@H](CO)C(N)=O	9.0
CC[C@H](C#N)[N+](=O)[O-]	322.8

C14H20O3S:

isomer	enthalpy above the lowest of these (kJ/mol)
C=C[C@]1(C#COC)C[C@@]1(OCC)S[C@@H]1CCOC1	0.0
C=C[C@]1(C#COC)C[C@@]1(OCC)S[C@H]1CCOC1	2.2
C=C[C@]1(C#COC)C[C@]1(OCC)S[C@H]1CCOC1	3.3
C=C[C@]1(C#COC)C[C@]1(OCC)S[C@@H]1CCOC1	4.5

C5H9BO5S:

isomer	enthalpy above the lowest of these (kJ/mol)
COC(=O)CC(=O)SCB(O)O	0.0
COC(=O)CC(=S)OCB(O)O	50.1
C[S@](=O)CC(=O)C(=O)CB(O)O	123.0
C[S@](=O)C(=O)CCC(=O)B(O)O	144.2